**Interaction energies (calculated, gas phase, molecules kept rigid in the shapes that they have in contact, zero with the same shapes far apart, ±0.1 kcal/mol)**

O=CC(Cl)Cl and CN(C)C (trimethylamine), H···N

{"distance_angstrom": 1.73, "interaction_energy_kcal_per_mol": -2.9}
{"distance_angstrom": 1.93, "interaction_energy_kcal_per_mol": -6.1}
{"distance_angstrom": 2.13, "interaction_energy_kcal_per_mol": -6.9}
{"distance_angstrom": 2.33, "interaction_energy_kcal_per_mol": -6.5}
{"distance_angstrom": 2.53, "interaction_energy_kcal_per_mol": -5.7}
{"distance_angstrom": 2.83, "interaction_energy_kcal_per_mol": -4.3}
{"distance_angstrom": 3.13, "interaction_energy_kcal_per_mol": -3.2}
{"distance_angstrom": 3.63, "interaction_energy_kcal_per_mol": -1.9}
{"distance_angstrom": 4.13, "interaction_energy_kcal_per_mol": -1.1}
{"distance_angstrom": 5.13, "interaction_energy_kcal_per_mol": -0.5}
{"distance_angstrom": 6.13, "interaction_energy_kcal_per_mol": -0.2}
{"distance_angstrom": 8.13, "interaction_energy_kcal_per_mol": -0.1}

Brc1ccco1 and F (hydrogen fluoride), O···H

{"distance_angstrom": 1.43, "interaction_energy_kcal_per_mol": -0.4}
{"distance_angstrom": 1.63, "interaction_energy_kcal_per_mol": -4.6}
{"distance_angstrom": 1.83, "interaction_energy_kcal_per_mol": -5.4}
{"distance_angstrom": 2.03, "interaction_energy_kcal_per_mol": -5.0}
{"distance_angstrom": 2.23, "interaction_energy_kcal_per_mol": -4.3}
{"distance_angstrom": 2.53, "interaction_energy_kcal_per_mol": -3.1}
{"distance_angstrom": 2.83, "interaction_energy_kcal_per_mol": -2.3}
{"distance_angstrom": 3.33, "interaction_energy_kcal_per_mol": -1.4}
{"distance_angstrom": 3.83, "interaction_energy_kcal_per_mol": -0.9}
{"distance_angstrom": 4.83, "interaction_energy_kcal_per_mol": -0.4}
{"distance_angstrom": 5.83, "interaction_energy_kcal_per_mol": -0.2}
{"distance_angstrom": 7.83, "interaction_energy_kcal_per_mol": -0.1}

C=CC#CC and Cl (hydrogen chloride), C···Cl

{"distance_angstrom": 3.11, "interaction_energy_kcal_per_mol": -2.0}
{"distance_angstrom": 3.31, "interaction_energy_kcal_per_mol": -4.3}
{"distance_angstrom": 3.51, "interaction_energy_kcal_per_mol": -4.8}
{"distance_angstrom": 3.71, "interaction_energy_kcal_per_mol": -4.5}
{"distance_angstrom": 3.91, "interaction_energy_kcal_per_mol": -4.0}
{"distance_angstrom": 4.21, "interaction_energy_kcal_per_mol": -3.0}
{"distance_angstrom": 4.51, "interaction_energy_kcal_per_mol": -2.2}
{"distance_angstrom": 5.01, "interaction_energy_kcal_per_mol": -1.3}
{"distance_angstrom": 5.51, "interaction_energy_kcal_per_mol": -0.8}
{"distance_angstrom": 6.51, "interaction_energy_kcal_per_mol": -0.3}
{"distance_angstrom": 7.51, "interaction_energy_kcal_per_mol": -0.2}
{"distance_angstrom": 9.51, "interaction_energy_kcal_per_mol": 0.0}

O=C(O)CCl and C1CO1 (ethylene oxide), H···O

{"distance_angstrom": 1.30, "interaction_energy_kcal_per_mol": -2.2}
{"distance_angstrom": 1.50, "interaction_energy_kcal_per_mol": -10.4}
{"distance_angstrom": 1.70, "interaction_energy_kcal_per_mol": -12.1}
{"distance_angstrom": 1.90, "interaction_energy_kcal_per_mol": -11.3}
{"distance_angstrom": 2.10, "interaction_energy_kcal_per_mol": -9.6}
{"distance_angstrom": 2.40, "interaction_energy_kcal_per_mol": -7.1}
{"distance_angstrom": 2.70, "interaction_energy_kcal_per_mol": -5.1}
{"distance_angstrom": 3.20, "interaction_energy_kcal_per_mol": -3.0}
{"distance_angstrom": 3.70, "interaction_energy_kcal_per_mol": -1.8}
{"distance_angstrom": 4.70, "interaction_energy_kcal_per_mol": -0.8}
{"distance_angstrom": 5.70, "interaction_energy_kcal_per_mol": -0.4}
{"distance_angstrom": 7.70, "interaction_energy_kcal_per_mol": -0.1}

N#Cc1ccccc1 (benzonitrile) and S=C=S (carbon disulfide), C···S

{"distance_angstrom": 3.16, "interaction_energy_kcal_per_mol": -1.5}
{"distance_angstrom": 3.36, "interaction_energy_kcal_per_mol": -3.0}
{"distance_angstrom": 3.56, "interaction_energy_kcal_per_mol": -3.3}
{"distance_angstrom": 3.76, "interaction_energy_kcal_per_mol": -3.1}
{"distance_angstrom": 3.96, "interaction_energy_kcal_per_mol": -2.8}
{"distance_angstrom": 4.26, "interaction_energy_kcal_per_mol": -2.1}
{"distance_angstrom": 4.56, "interaction_energy_kcal_per_mol": -1.6}
{"distance_angstrom": 5.06, "interaction_energy_kcal_per_mol": -0.9}
{"distance_angstrom": 5.56, "interaction_energy_kcal_per_mol": -0.5}
{"distance_angstrom": 6.56, "interaction_energy_kcal_per_mol": -0.2}
{"distance_angstrom": 7.56, "interaction_energy_kcal_per_mol": -0.1}
{"distance_angstrom": 9.56, "interaction_energy_kcal_per_mol": 0.0}

COC(=N)CBr and CN(C)C (trimethylamine), Br···C

{"distance_angstrom": 3.59, "interaction_energy_kcal_per_mol": -2.4}
{"distance_angstrom": 3.79, "interaction_energy_kcal_per_mol": -5.1}
{"distance_angstrom": 3.99, "interaction_energy_kcal_per_mol": -5.7}
{"distance_angstrom": 4.19, "interaction_energy_kcal_per_mol": -5.4}
{"distance_angstrom": 4.39, "interaction_energy_kcal_per_mol": -4.7}
{"distance_angstrom": 4.69, "interaction_energy_kcal_per_mol": -3.6}
{"distance_angstrom": 4.99, "interaction_energy_kcal_per_mol": -2.6}
{"distance_angstrom": 5.49, "interaction_energy_kcal_per_mol": -1.5}
{"distance_angstrom": 5.99, "interaction_energy_kcal_per_mol": -0.9}
{"distance_angstrom": 6.99, "interaction_energy_kcal_per_mol": -0.4}
{"distance_angstrom": 7.99, "interaction_energy_kcal_per_mol": -0.2}
{"distance_angstrom": 9.99, "interaction_energy_kcal_per_mol": -0.1}